Calculated reaction enthalpies from bond strengths (isolated molecules, 298.15 K, bond dissociation enthalpies in kcal/mol, machine-learned potential, ±0.4 kcal/mol):

NC(=O)NC1CC1 + [H][H] (hydrogen) -> N (ammonia) + O=CNC1CC1: ΔH 0.8 kcal/mol
  broken: N-C in NC(=O)NC1CC1 97.7, H-H in [H][H] (hydrogen) 104.1
  formed: N-H in N (ammonia) 107.2, C-H in O=CNC1CC1 93.8